**Electron affinities of radicals (computed, isolated molecules, 298.15 K, from a machine-learned potential, ±2 kJ/mol)**

{"radical": "[NH]CCOC(=O)C(O)S", "anion": "[NH-]CCOC(=O)C(O)S", "electron_affinity_kj_per_mol": 125.6}
{"radical": "CSCOC(=O)[C](O)O", "anion": "CSCOC(=O)[C-](O)O", "electron_affinity_kj_per_mol": 126.9}
{"radical": "CSCOC(=O)[C](C)O", "anion": "CSCOC(=O)[C-](C)O", "electron_affinity_kj_per_mol": 137.8}
{"radical": "N#CCOC(=O)[C](O)O", "anion": "N#CCOC(=O)[C-](O)O", "electron_affinity_kj_per_mol": 143.2}
{"radical": "NCCOC(=O)[C](O)S", "anion": "NCCOC(=O)[C-](O)S", "electron_affinity_kj_per_mol": 152.7}
{"radical": "NC[C](O)C(=O)OCF", "anion": "NC[C-](O)C(=O)OCF", "electron_affinity_kj_per_mol": 164.7}
{"radical": "CS[C](O)C(=O)OCS", "anion": "CS[C-](O)C(=O)OCS", "electron_affinity_kj_per_mol": 168.9}
{"radical": "NC[C](O)C(=O)OCO", "anion": "NC[C-](O)C(=O)OCO", "electron_affinity_kj_per_mol": 171.1}
{"radical": "N#CCOC(=O)[C](O)F", "anion": "N#CCOC(=O)[C-](O)F", "electron_affinity_kj_per_mol": 172.7}
{"radical": "N#C[CH]OC(=O)C(O)O", "anion": "N#C[CH-]OC(=O)C(O)O", "electron_affinity_kj_per_mol": 204.3}
{"radical": "N#C[CH]OC(=O)C(O)F", "anion": "N#C[CH-]OC(=O)C(O)F", "electron_affinity_kj_per_mol": 216.8}
{"radical": "N#C[C](O)C(=O)OCN", "anion": "N#C[C-](O)C(=O)OCN", "electron_affinity_kj_per_mol": 218.4}
{"radical": "CSCOC(=O)C(C)[O]", "anion": "CSCOC(=O)C(C)[O-]", "electron_affinity_kj_per_mol": 257.0}
{"radical": "N#C[C](O)C(=O)OCO", "anion": "N#C[C-](O)C(=O)OCO", "electron_affinity_kj_per_mol": 258.1}
{"radical": "NCC([O])C(=O)OCF", "anion": "NCC([O-])C(=O)OCF", "electron_affinity_kj_per_mol": 260.4}
{"radical": "N#C[C](O)C(=O)OCF", "anion": "N#C[C-](O)C(=O)OCF", "electron_affinity_kj_per_mol": 261.7}
{"radical": "NCC([O])C(=O)OCO", "anion": "NCC([O-])C(=O)OCO", "electron_affinity_kj_per_mol": 262.4}
{"radical": "CSC(O)C(=O)OC[S]", "anion": "CSC(O)C(=O)OC[S-]", "electron_affinity_kj_per_mol": 268.7}
{"radical": "NCCOC(=O)C(O)[S]", "anion": "NCCOC(=O)C(O)[S-]", "electron_affinity_kj_per_mol": 286.2}
{"radical": "CSCOC(=O)C([O])O", "anion": "CSCOC(=O)C([O-])O", "electron_affinity_kj_per_mol": 298.6}
{"radical": "N#CCOC(=O)C([O])O", "anion": "N#CCOC(=O)C([O-])O", "electron_affinity_kj_per_mol": 317.0}
{"radical": "N#CC([O])C(=O)OCN", "anion": "N#CC([O-])C(=O)OCN", "electron_affinity_kj_per_mol": 317.9}
{"radical": "N#CC([O])C(=O)OCF", "anion": "N#CC([O-])C(=O)OCF", "electron_affinity_kj_per_mol": 344.8}
{"radical": "N#CCOC(=O)C([O])F", "anion": "N#CCOC(=O)C([O-])F", "electron_affinity_kj_per_mol": 348.6}
{"radical": "N#CC([O])C(=O)OCO", "anion": "N#CC([O-])C(=O)OCO", "electron_affinity_kj_per_mol": 389.8}